## Reaction enthalpies from bond strengths, computed (gas phase, 298.15 K, bond dissociation enthalpies in kJ/mol, machine-learned potential, ±2 kJ/mol)

C[Si](C)(C)C(O)CO + N -> NCO + C[Si](C)(C)CO; broken C-C in C[Si](C)(C)C(O)CO 332.8, N-H in N 448.6; formed C-N in NCO 368.7, C-H in C[Si](C)(C)CO 377.4; ΔH 781.4 - 746.1 = 35.3 kJ/mol